Reaction enthalpies from bond strengths (computed, isolated molecules, 298.15 K, bond dissociation enthalpies in kcal/mol, ±0.5 kcal/mol)

CC(=O)OC(C)N + hydrogen chloride, Cl -> CC(N)OC(=O)CCl + hydrogen, [H][H]: ΔH 21.0 kcal/mol
  broken: C-H in CC(=O)OC(C)N 98.5, Cl-H in hydrogen chloride, Cl 103.0
  formed: C-Cl in CC(N)OC(=O)CCl 76.4, H-H in hydrogen, [H][H] 104.1

CC(=O)OC(C)S(C)=O + hydrogen bromide, Br -> bromomethane, CBr + CC(=O)OCS(C)=O: ΔH 10.2 kcal/mol
  broken: C-C in CC(=O)OC(C)S(C)=O 91.2, Br-H in hydrogen bromide, Br 87.2
  formed: C-Br in bromomethane, CBr 70.2, C-H in CC(=O)OCS(C)=O 98.0

CC(=O)OC(C)c1ccco1 + chloromethane, CCl -> ethane, CC + CC(=O)OC(Cl)c1ccco1: ΔH 3.1 kcal/mol
  broken: C-C in CC(=O)OC(C)c1ccco1 77.9, C-Cl in chloromethane, CCl 83.6
  formed: C-C in ethane, CC 90.0, C-Cl in CC(=O)OC(Cl)c1ccco1 68.4